## Calculated electron affinities of radicals (isolated molecules, 298.15 K, ±0.5 kcal/mol)

| radical | anion | electron affinity (kcal/mol) |
| --- | --- | --- |
| C=CCC([NH])COC(C)=O | C=CCC([NH-])COC(C)=O | 28.9 |
| [CH2]C(=O)OCC(N)CC=C | C=CCC(N)COC([CH2-])=O | 45.6 |